**Calculated bond dissociation enthalpies (isolated molecules, 298.15 K, ±0.5 kcal/mol)**

NC1CCC(C=O)CC1

bond	radicals formed	bond dissociation enthalpy (kcal/mol)
N-H	[NH]C1CCC(C=O)CC1 + [H]	101.0
C-H	NC1[CH]CC(C=O)CC1 + [H]	100.2
C-H	NC1C[CH]C(C=O)CC1 + [H]	99.4
C-H	N[C]1CCC(C=O)CC1 + [H]	91.2
C-H	NC1CCC([C]=O)CC1 + [H]	89.2
C-H	NC1CC[C](C=O)CC1 + [H]	87.0
C-N	[NH2] + O=CC1CC[CH]CC1	86.9
C-C	NC1CC[CH]CC1 + [CH]=O	83.0

NC1CCC(S)CC1

bond	radicals formed	bond dissociation enthalpy (kcal/mol)
N-H	[NH]C1CCC(S)CC1 + [H]	100.8
C-H	NC1[CH]CC(S)CC1 + [H]	99.9
C-H	NC1C[CH]C(S)CC1 + [H]	99.5
C-H	NC1CC[C](S)CC1 + [H]	93.3
C-H	N[C]1CCC(S)CC1 + [H]	91.1
S-H	NC1CCC([S])CC1 + [H]	87.7
C-N	[NH2] + SC1CC[CH]CC1	86.8
C-S	NC1CC[CH]CC1 + [SH]	75.1

O=CC1CCC(F)CC1

bond	radicals formed	bond dissociation enthalpy (kcal/mol)
C-F	O=CC1CC[CH]CC1 + [F]	115.3
C-H	O=CC1C[CH]C(F)CC1 + [H]	100.8
C-H	O=CC1[CH]CC(F)CC1 + [H]	99.4
C-H	O=CC1CC[C](F)CC1 + [H]	98.6
C-H	O=[C]C1CCC(F)CC1 + [H]	89.1
C-H	O=C[C]1CCC(F)CC1 + [H]	86.8
C-C	[CH]=O + FC1CC[CH]CC1	82.7

O=CC1CCC(S)CC1

bond	radicals formed	bond dissociation enthalpy (kcal/mol)
C-H	O=CC1[CH]CC(S)CC1 + [H]	99.8
C-H	O=CC1C[CH]C(S)CC1 + [H]	98.7
C-H	O=CC1CC[C](S)CC1 + [H]	93.2
C-H	O=[C]C1CCC(S)CC1 + [H]	89.3
S-H	O=CC1CCC([S])CC1 + [H]	87.6
C-H	O=C[C]1CCC(S)CC1 + [H]	87.0
C-C	[CH]=O + SC1CC[CH]CC1	82.6
C-S	O=CC1CC[CH]CC1 + [SH]	74.8